## Electron affinities of radicals (calculated, isolated molecules, 298.15 K, ±0.6 kcal/mol)

{"radical": "O=Cc1cccc(C(=O)[N]CBr)c1", "anion": "O=Cc1cccc(C(=O)[N-]CBr)c1", "electron_affinity_kcal_per_mol": 87.9}
{"radical": "O=Cc1cccc(C(=O)[N]CC(F)(F)F)c1", "anion": "O=Cc1cccc(C(=O)[N-]CC(F)(F)F)c1", "electron_affinity_kcal_per_mol": 86.8}
{"radical": "O=Cc1cccc(C(=O)[N]CC2CC2)c1", "anion": "O=Cc1cccc(C(=O)[N-]CC2CC2)c1", "electron_affinity_kcal_per_mol": 75.7}
{"radical": "O=Cc1cccc(C(=O)[N]CCO)c1", "anion": "O=Cc1cccc(C(=O)[N-]CCO)c1", "electron_affinity_kcal_per_mol": 82.1}